Relaxed molecules: computed positions (Å); atoms in no particular order

atom x y z
H1 -2.643 1.193 -0.875
H2 1.015 4.344 1.168
O3 -0.648 -1.137 0.327
C4 -0.547 1.990 0.768
S5 -0.890 3.617 -0.027
C6 0.783 4.244 0.108
H7 -2.999 -0.241 0.101
H8 -0.926 -0.398 -1.597
O9 1.116 1.235 -0.842
H10 1.178 -5.160 0.990
C11 0.277 -2.075 -0.060
C12 -1.876 1.343 1.150
H13 0.134 2.179 1.597
H14 -0.407 -3.328 1.528
C15 2.039 -2.957 -1.427
C16 -2.260 0.531 -0.095
H17 2.745 -4.919 -0.920
C18 0.055 1.072 -0.289
H19 1.191 -1.003 -1.692
H20 -1.721 0.676 1.996
H21 -2.618 2.088 1.430
H22 0.796 5.218 -0.374
C23 -0.945 -0.065 -0.560
O24 -1.720 4.379 0.932
C25 1.177 -4.257 0.397
C26 2.056 -4.123 -0.676
C27 1.157 -1.920 -1.126
C28 0.289 -3.240 0.706
H29 1.462 3.553 -0.386
H30 2.724 -2.836 -2.254

Bonds of each atom but hydrogen, with their lengths:
O3: C11 1.373, C23 1.423
C4: S5 1.843, C12 1.527, H13 1.089, C18 1.524
S5: C4 1.843, C6 1.792, O24 1.480
C6: H2 1.090, S5 1.792, H22 1.087, H29 1.087
O9: C18 1.208
C11: O3 1.373, C27 1.391, C28 1.394
C12: C4 1.527, C16 1.535, H20 1.088, H21 1.088
C15: C26 1.387, C27 1.394, H30 1.081
C16: H1 1.092, H7 1.087, C12 1.535, C23 1.517
C18: C4 1.524, O9 1.208, C23 1.538
C23: O3 1.423, H8 1.089, C16 1.517, C18 1.538
O24: S5 1.480
C25: H10 1.080, C26 1.394, C28 1.385
C26: C15 1.387, H17 1.081, C25 1.394
C27: C11 1.391, C15 1.394, H19 1.078
C28: C11 1.394, H14 1.081, C25 1.385

Double bonds: S5=O24, O9=C18
Aromatic bonds: C11:C27, C11:C28, C15:C26, C15:C27, C25:C26, C25:C28

C23 [C@H]: H8, O3, C18 anticlockwise seen from C16

SMILES: C[S@](=O)[C@H]1CC[C@H](Oc2ccccc2)C1=O

Atoms in the order of the SMILES: C6, S5, O24, C4, C12, C16, C23, O3, C11, C28, C25, C26, C15, C27, C18, O9

---

atom x y z
H1 1.929 -3.190 -0.014
C2 1.246 -1.535 1.174
C3 -1.581 1.806 -0.701
H4 0.150 0.070 -2.159
C5 1.060 -1.636 -1.218
N6 -0.299 1.601 -0.043
C7 0.454 -0.386 -1.227
H8 -2.061 0.933 -1.123
H9 1.221 -2.157 -2.151
C10 1.459 -2.217 -0.019
H11 -1.668 2.717 -1.274
C12 -1.471 1.863 0.780
C13 0.641 -0.284 1.172
H14 1.553 -1.976 2.112
C15 0.241 0.297 -0.031
H16 -1.479 2.815 1.289
H17 -1.879 1.028 1.334
H18 0.484 0.253 2.098

Bonds of each atom but hydrogen, with their lengths:
C2: C10 1.391, C13 1.390, H14 1.081
C3: N6 1.456, H8 1.082, H11 1.080, C12 1.486
C5: C7 1.389, H9 1.081, C10 1.391
N6: C3 1.456, C12 1.456, C15 1.411
C7: H4 1.081, C5 1.389, C15 1.394
C10: H1 1.081, C2 1.391, C5 1.391
C12: C3 1.486, N6 1.456, H16 1.080, H17 1.082
C13: C2 1.390, C15 1.395, H18 1.082
C15: N6 1.411, C7 1.394, C13 1.395

Aromatic bonds: C2:C10, C2:C13, C5:C7, C5:C10, C7:C15, C13:C15

SMILES: c1ccc(N2CC2)cc1

Atoms in the order of the SMILES: C10, C2, C13, C15, N6, C3, C12, C7, C5

---

atom x y z
H1 -3.136 1.719 0.844
H2 -0.132 1.006 0.739
C3 2.060 -1.298 0.677
C4 -2.127 1.789 1.262
C5 -1.514 0.430 -0.730
C6 -1.164 1.031 0.407
H7 -0.052 -1.524 0.498
C8 2.920 -0.296 0.507
H9 2.222 -2.050 1.437
O10 -1.736 3.147 1.425
C11 -0.577 -0.322 -1.627
H12 2.046 -3.026 -1.473
C13 0.831 -1.494 -0.150
H14 -2.547 0.472 -1.063
H15 -1.615 3.519 0.549
H16 2.763 0.452 -0.255
H17 -0.990 -1.307 -1.870
H18 -2.152 1.379 2.271
S19 0.836 -3.159 -0.917
O20 0.722 -0.462 -1.088
H21 -0.457 0.213 -2.570
H22 3.797 -0.216 1.131

Bonds of each atom but hydrogen, with their lengths:
C3: C8 1.331, H9 1.081, C13 1.494
C4: H1 1.094, C6 1.494, O10 1.423, H18 1.089
C5: C6 1.333, C11 1.499, H14 1.086
C6: H2 1.084, C4 1.494, C5 1.333
C8: C3 1.331, H16 1.079, H22 1.079
O10: C4 1.423, H15 0.959
C11: C5 1.499, H17 1.095, O20 1.413, H21 1.091
C13: C3 1.494, H7 1.096, S19 1.833, O20 1.399
S19: H12 1.338, C13 1.833
O20: C11 1.413, C13 1.399

Double bonds: C3=C8, C5=C6

C13 [C@H]: H7, S19, O20 anticlockwise seen from C3
C5=C6 E: C11 and C4 on opposite sides

SMILES: C=C[C@H](S)OC/C=C/CO

Atoms in the order of the SMILES: C8, C3, C13, S19, O20, C11, C5, C6, C4, O10

---

atom x y z
C1 2.066 -1.350 -0.072
O2 -1.372 2.278 0.358
F3 2.833 -0.535 -0.803
H4 -0.695 -0.604 -0.732
C5 -2.192 1.248 -1.646
H6 2.244 -0.212 1.741
H7 0.273 -1.127 2.677
N8 0.268 -1.200 1.668
H9 -1.554 1.513 -2.488
C10 1.477 -0.610 1.089
H11 0.082 0.992 1.634
F12 2.838 -2.357 0.345
C13 -1.380 1.310 -0.378
H14 -2.596 0.253 -1.822
N15 -0.617 0.200 -0.137
F16 1.142 -1.870 -0.885
H17 -2.998 1.969 -1.577
C18 0.181 0.103 1.027

Bonds of each atom but hydrogen, with their lengths:
C1: F3 1.337, C10 1.497, F12 1.336, F16 1.336
O2: C13 1.216
F3: C1 1.337
C5: H9 1.089, C13 1.507, H14 1.088, H17 1.084
N8: H7 1.012, C10 1.465, C18 1.455
C10: C1 1.497, H6 1.082, N8 1.465, C18 1.480
F12: C1 1.336
C13: O2 1.216, C5 1.507, N15 1.368
N15: H4 1.003, C13 1.368, C18 1.415
F16: C1 1.336
C18: N8 1.455, C10 1.480, H11 1.081, N15 1.415

Double bond: O2=C13

SMILES: CC(=O)N[C@H]1N[C@H]1C(F)(F)F

Atoms in the order of the SMILES: C5, C13, O2, N15, C18, N8, C10, C1, F12, F16, F3

---

atom x y z
H1 -1.455 2.487 0.305
C2 -0.552 0.922 -0.152
C3 0.301 -1.396 0.312
C4 0.582 0.065 0.265
O5 -1.273 0.691 -1.090
H6 -0.706 -1.703 0.067
O7 -0.693 1.998 0.639
H8 0.550 -0.735 -1.582
H9 0.829 -1.995 1.039
N10 1.126 -0.838 -0.751
H11 1.293 0.505 0.947

Bonds of each atom but hydrogen, with their lengths:
C2: C4 1.481, O5 1.205, O7 1.343
C3: C4 1.489, H6 1.081, H9 1.080, N10 1.457
C4: C2 1.481, C3 1.489, N10 1.464, H11 1.079
O5: C2 1.205
O7: H1 0.965, C2 1.343
N10: C3 1.457, C4 1.464, H8 1.016

Double bond: C2=O5

SMILES: O=C(O)[C@H]1CN1

Atoms in the order of the SMILES: O5, C2, O7, C4, C3, N10

---

atom x y z
H1 -1.489 -0.245 -0.973
H2 -0.984 2.023 -0.488
O3 -0.087 2.211 -0.770
H4 0.680 0.207 -2.189
C5 0.746 1.156 -0.278
C6 -0.173 -0.264 1.558
H7 0.133 -2.193 0.716
C8 -0.576 -1.364 0.620
C9 0.649 -0.094 -1.143
H10 1.756 1.561 -0.346
C11 0.419 0.865 1.159
C12 -0.613 -0.883 -0.824
H13 0.660 1.637 1.879
H14 -0.723 -1.727 -1.506
H15 1.524 -0.722 -0.949
H16 -0.377 -0.408 2.613
H17 -1.546 -1.761 0.921

Bonds of each atom but hydrogen, with their lengths:
O3: H2 0.959, C5 1.431
C5: O3 1.431, C9 1.523, H10 1.090, C11 1.502
C6: C8 1.501, C11 1.336, H16 1.084
C8: C6 1.501, H7 1.095, C12 1.522, H17 1.090
C9: H4 1.089, C5 1.523, C12 1.522, H15 1.094
C11: C5 1.502, C6 1.336, H13 1.083
C12: H1 1.094, C8 1.522, C9 1.522, H14 1.091

Double bond: C6=C11

SMILES: O[C@H]1C=CCCC1

Atoms in the order of the SMILES: O3, C5, C11, C6, C8, C12, C9

---

atom x y z
H1 -0.049 1.953 -0.479
N2 -0.471 -1.814 0.938
C3 -0.463 -0.713 0.282
H4 -0.481 1.026 -1.932
H5 1.515 0.940 1.239
O6 0.759 -2.484 0.948
H7 1.562 -2.000 -1.142
H8 0.375 -1.314 -2.255
H9 -2.545 -0.757 0.701
H10 -2.147 0.277 -0.658
H11 2.673 0.675 -0.075
H12 0.554 -3.256 1.479
C13 0.708 -0.101 -0.481
H14 -3.016 2.481 1.834
C15 -1.811 -0.044 0.328
H16 2.217 -0.662 0.987
C17 -1.848 1.151 1.244
C18 1.187 -1.075 -1.566
C19 1.851 0.228 0.487
H20 1.985 -0.601 -2.138
C21 0.293 1.196 -1.184
O22 -3.058 1.746 1.208
O23 -0.950 1.545 1.939
H24 1.163 1.600 -1.700

Bonds of each atom but hydrogen, with their lengths:
N2: C3 1.282, O6 1.401
C3: N2 1.282, C13 1.526, C15 1.506
O6: N2 1.401, H12 0.959
C13: C3 1.526, C18 1.535, C19 1.534, C21 1.533
C15: C3 1.506, H9 1.089, H10 1.090, C17 1.506
C17: C15 1.506, O22 1.349, O23 1.202
C18: H7 1.084, H8 1.091, C13 1.535, H20 1.090
C19: H5 1.089, H11 1.091, C13 1.534, H16 1.084
C21: H1 1.090, H4 1.090, C13 1.533, H24 1.089
O22: H14 0.966, C17 1.349
O23: C17 1.202

Double bonds: N2=C3, C17=O23

C3=N2 Z: C13 and O6 on the same side

SMILES: CC(C)(C)/C(CC(=O)O)=N\O

Atoms in the order of the SMILES: C21, C13, C18, C19, C3, C15, C17, O23, O22, N2, O6

---

atom x y z
C1 -0.554 0.052 -2.371
C2 -0.458 -1.047 0.458
C3 -0.468 0.821 -3.660
H4 -1.553 0.244 -1.965
O5 0.354 1.674 -3.904
H6 1.665 -1.419 -1.371
F7 -1.076 -1.779 4.481
C8 0.092 0.176 0.069
H9 2.157 0.556 -3.296
H10 -0.597 -1.833 -0.272
H11 0.693 2.118 0.748
C12 0.265 1.166 1.035
H13 0.747 1.475 -1.471
C14 -0.656 -0.272 2.723
C15 0.529 0.411 -1.355
H16 2.610 0.014 -0.971
F17 -0.354 0.182 5.012
H18 -1.243 0.573 -4.404
H19 0.032 1.725 3.095
H20 -1.256 -2.223 2.066
C21 -0.107 0.951 2.356
C22 -1.110 -0.488 4.135
O23 2.213 -0.350 -2.979
F24 -2.373 -0.072 4.316
C25 -0.834 -1.273 1.776
H26 -0.534 -1.011 -2.629
C27 1.819 -0.369 -1.623

Bonds of each atom but hydrogen, with their lengths:
C1: C3 1.503, H4 1.095, C15 1.528, H26 1.094
C2: C8 1.396, H10 1.082, C25 1.389
C3: C1 1.503, O5 1.209, H18 1.103
O5: C3 1.209
F7: C22 1.337
C8: C2 1.396, C12 1.394, C15 1.508
C12: C8 1.394, H11 1.083, C21 1.389
C14: C21 1.390, C22 1.499, C25 1.389
C15: C1 1.528, C8 1.508, H13 1.092, C27 1.531
F17: C22 1.338
C21: C12 1.389, C14 1.390, H19 1.079
C22: F7 1.337, C14 1.499, F17 1.338, F24 1.342
O23: H9 0.961, C27 1.412
F24: C22 1.342
C25: C2 1.389, C14 1.389, H20 1.079
C27: H6 1.091, C15 1.531, H16 1.094, O23 1.412

Double bond: C3=O5
Aromatic bonds: C2:C8, C2:C25, C8:C12, C12:C21, C14:C21, C14:C25

C15 [C@H]: H13, C27, C8 anticlockwise seen from C1

SMILES: O=CC[C@H](CO)c1ccc(C(F)(F)F)cc1

Atoms in the order of the SMILES: O5, C3, C1, C15, C27, O23, C8, C12, C21, C14, C22, F7, F17, F24, C25, C2